Heats of reaction (calculated, isolated molecules, 298.15 K, ±2 kJ/mol):

{"reaction": "FCC=CCC1CC1 + hydrogen, [H][H] -> CC(C)CC=CCF", "type": "opening of the three-membered ring with hydrogen", "delta_h_kj_per_mol": -159, "delta_g_kj_per_mol": -126}
{"reaction": "FCC=CCC1CC1 + hydrogen, [H][H] -> FCCCCC1CC1", "type": "hydrogenation of the C=C bond", "delta_h_kj_per_mol": -122, "delta_g_kj_per_mol": -85}
{"reaction": "FCC=CCC1CC1 + 1,3-butadiene, C=CC=C -> FCC1CC=CCC1CC1CC1", "type": "Diels-Alder reaction with 1,3-butadiene", "delta_h_kj_per_mol": -165, "delta_g_kj_per_mol": -101}
{"reaction": "FCC=CCC1CC1 + hydrogen chloride, Cl -> FCCC(Cl)CC1CC1", "type": "addition of hydrogen chloride to the C=C bond", "delta_h_kj_per_mol": -73, "delta_g_kj_per_mol": -26}
{"reaction": "FCC=CCC1CC1 + chlorine, ClCl -> FCC=CCC1CC1Cl + hydrogen chloride, Cl", "type": "chlorination of a saturated carbon", "delta_h_kj_per_mol": -119, "delta_g_kj_per_mol": -116}
{"reaction": "FCC=CCC1CC1 + hydrogen bromide, Br -> FCCC(Br)CC1CC1", "type": "addition of hydrogen bromide to the C=C bond", "delta_h_kj_per_mol": -78, "delta_g_kj_per_mol": -31}
{"reaction": "FCC=CCC1CC1 + hydrogen bromide, Br -> FCC(Br)CCC1CC1", "type": "addition of hydrogen bromide to the C=C bond", "delta_h_kj_per_mol": -74, "delta_g_kj_per_mol": -26}
{"reaction": "FCC=CCC1CC1 + water, O -> OC(CCF)CC1CC1", "type": "addition of water to the C=C bond", "delta_h_kj_per_mol": -51, "delta_g_kj_per_mol": -2}
{"reaction": "FCC=CCF + methane, C -> C=CCF + CCF", "type": "exchange of groups with methane", "delta_h_kj_per_mol": 14, "delta_g_kj_per_mol": 5}
{"reaction": "FCC=CCF + hydrogen bromide, Br -> FCCC(Br)CF", "type": "addition of hydrogen bromide to the C=C bond", "delta_h_kj_per_mol": -78, "delta_g_kj_per_mol": -35}
{"reaction": "FCC=CCF + hydrogen, [H][H] -> FCCCCF", "type": "hydrogenation of the C=C bond", "delta_h_kj_per_mol": -130, "delta_g_kj_per_mol": -96}
{"reaction": "FCC=CCF + bromine, BrBr -> FCC(Br)C(Br)CF", "type": "addition of bromine to the C=C bond", "delta_h_kj_per_mol": -120, "delta_g_kj_per_mol": -71}
{"reaction": "FCC=CCF + water, O -> OC(CF)CCF", "type": "addition of water to the C=C bond", "delta_h_kj_per_mol": -54, "delta_g_kj_per_mol": -8}
{"reaction": "FCC=CCF + methane, C -> CC=CCF + fluoromethane, CF", "type": "exchange of groups with methane", "delta_h_kj_per_mol": 18, "delta_g_kj_per_mol": 10}
{"reaction": "FCC=CCF + 1,3-butadiene, C=CC=C -> FCC1CC=CCC1CF", "type": "Diels-Alder reaction with 1,3-butadiene", "delta_h_kj_per_mol": -173, "delta_g_kj_per_mol": -110}
{"reaction": "FCC=CCF + hydrogen chloride, Cl -> FCCC(Cl)CF", "type": "addition of hydrogen chloride to the C=C bond", "delta_h_kj_per_mol": -70, "delta_g_kj_per_mol": -26}
{"reaction": "N#CCC=CC[N+](=O)[O-] + bromine, BrBr -> N#CCC(Br)C(Br)C[N+](=O)[O-]", "type": "addition of bromine to the C=C bond", "delta_h_kj_per_mol": -111, "delta_g_kj_per_mol": -59}
{"reaction": "N#CCC=CC[N+](=O)[O-] + water, O -> N#CCCC(O)C[N+](=O)[O-]", "type": "addition of water to the C=C bond", "delta_h_kj_per_mol": -60, "delta_g_kj_per_mol": -10}
{"reaction": "N#CCC=CC[N+](=O)[O-] + hydrogen chloride, Cl -> N#CCCC(Cl)C[N+](=O)[O-]", "type": "addition of hydrogen chloride to the C=C bond", "delta_h_kj_per_mol": -64, "delta_g_kj_per_mol": -17}
{"reaction": "N#CCC=CC[N+](=O)[O-] + hydrogen, [H][H] -> N#CCCCC[N+](=O)[O-]", "type": "hydrogenation of the C=C bond", "delta_h_kj_per_mol": -134, "delta_g_kj_per_mol": -95}
{"reaction": "N#CCC=CC[N+](=O)[O-] + 3 hydrogen, [H][H] -> N#CCC=CCN + 2 water, O", "type": "reduction of the nitro group with hydrogen", "delta_h_kj_per_mol": -440, "delta_g_kj_per_mol": -425}
{"reaction": "N#CCC=CC[N+](=O)[O-] + hydrogen bromide, Br -> N#CCCC(Br)C[N+](=O)[O-]", "type": "addition of hydrogen bromide to the C=C bond", "delta_h_kj_per_mol": -71, "delta_g_kj_per_mol": -25}
{"reaction": "N#CCC=CC[N+](=O)[O-] + hydrogen chloride, Cl -> N#CCC(Cl)CC[N+](=O)[O-]", "type": "addition of hydrogen chloride to the C=C bond", "delta_h_kj_per_mol": -66, "delta_g_kj_per_mol": -18}
{"reaction": "N#CCC=CC[N+](=O)[O-] + water, O -> NC(=O)CC=CC[N+](=O)[O-]", "type": "addition of water to the C≡N bond", "delta_h_kj_per_mol": -84, "delta_g_kj_per_mol": -36}